Bond strengths (calculated, isolated molecules, 298.15 K, ±2 kJ/mol)

**CN=C(C)CCCl**

| bond | radicals formed | bond dissociation enthalpy (kJ/mol) |
| --- | --- | --- |
| C-N | [CH3] (methyl radical) + CC(=[N])CCCl | 306 |
| C-C | CN=[C]CCCl + [CH3] (methyl radical) | 367 |
| C-C | C[C]=NC + [CH2]CCl | 363 |
| C-C | [CH2]C(C)=NC + [CH2]Cl | 329 |
| C-Cl | [CH2]CC(C)=NC + [Cl] (chlorine atom) | 358 |
| C-H | [CH2]N=C(C)CCCl + [H] (hydrogen atom) | 368 |
| C-H | [CH2]C(CCCl)=NC + [H] (hydrogen atom) | 385 |
| C-H | CN=C(C)[CH]CCl + [H] (hydrogen atom) | 376 |
| C-H | CN=C(C)C[CH]Cl + [H] (hydrogen atom) | 411 |

**CN(C)C1CC1Cc1ccccc1**

| bond | radicals formed | bond dissociation enthalpy (kJ/mol) |
| --- | --- | --- |
| C-N | [CH3] (methyl radical) + C[N]C1CC1Cc1ccccc1 | 320 |
| C-N | C[N]C + [CH]1CC1Cc1ccccc1 | 381 |
| C-C | CN(C)C1[CH]C1 + [CH2]c1ccccc1 (benzyl radical) | 368 |
| C-C | [CH2]C1CC1N(C)C + [c]1ccccc1 (phenyl radical) | 420 |
| C-H | [CH2]N(C)C1CC1Cc1ccccc1 + [H] (hydrogen atom) | 389 |
| C-H | CN(C)[C]1CC1Cc1ccccc1 + [H] (hydrogen atom) | 412 |
| C-H | CN(C)C1[CH]C1Cc1ccccc1 + [H] (hydrogen atom) | 458 |
| C-H | CN(C)C1C[C]1Cc1ccccc1 + [H] (hydrogen atom) | 448 |
| C-H | CN(C)C1CC1[CH]c1ccccc1 + [H] (hydrogen atom) | 363 |
| C-H | CN(C)C1CC1Cc1[c]cccc1 + [H] (hydrogen atom) | 470 |
| C-H | CN(C)C1CC1Cc1c[c]ccc1 + [H] (hydrogen atom) | 470 |
| C-H | CN(C)C1CC1Cc1cc[c]cc1 + [H] (hydrogen atom) | 472 |

**Cc1cccc(C(=O)NCS)c1**

| bond | radicals formed | bond dissociation enthalpy (kJ/mol) |
| --- | --- | --- |
| C-C | [CH3] (methyl radical) + O=C(NCS)c1c[c]ccc1 | 434 |
| C-C | Cc1c[c]ccc1 + O=[C]NCS | 429 |
| C-N | Cc1cccc([C]=O)c1 + [NH]CS | 403 |
| C-N | Cc1cccc(C([NH])=O)c1 + [CH2]S | 373 |
| C-S | [CH2]NC(=O)c1cccc(C)c1 + [SH] (sulfanyl radical) | 288 |
| C-H | [CH2]c1cccc(C(=O)NCS)c1 + [H] (hydrogen atom) | 376 |
| C-H | Cc1[c]ccc(C(=O)NCS)c1 + [H] (hydrogen atom) | 472 |
| C-H | Cc1c[c]cc(C(=O)NCS)c1 + [H] (hydrogen atom) | 472 |
| C-H | Cc1cc[c]c(C(=O)NCS)c1 + [H] (hydrogen atom) | 466 |
| N-H | Cc1cccc(C(=O)[N]CS)c1 + [H] (hydrogen atom) | 444 |
| C-H | Cc1cccc(C(=O)N[CH]S)c1 + [H] (hydrogen atom) | 384 |
| S-H | Cc1cccc(C(=O)NC[S])c1 + [H] (hydrogen atom) | 371 |
| C-H | Cc1[c]c(C(=O)NCS)ccc1 + [H] (hydrogen atom) | 464 |

**C#Cc1nc(CN)cs1**

| bond | radicals formed | bond dissociation enthalpy (kJ/mol) |
| --- | --- | --- |
| C-C | [C]#C + NCc1cs[c]n1 | 572 |
| C-C | C#Cc1n[c]cs1 + [CH2]N | 416 |
| C-N | C#Cc1nc([CH2])cs1 + [NH2] (amino radical) | 313 |
| C-H | [C]#Cc1nc(CN)cs1 + [H] (hydrogen atom) | 546 |
| C-H | C#Cc1nc([CH]N)cs1 + [H] (hydrogen atom) | 335 |
| N-H | C#Cc1nc(C[NH])cs1 + [H] (hydrogen atom) | 421 |
| C-H | C#Cc1nc(CN)[c]s1 + [H] (hydrogen atom) | 495 |

**CS(=O)(=O)c1nc(C#N)c[nH]1**

| bond | radicals formed | bond dissociation enthalpy (kJ/mol) |
| --- | --- | --- |
| C-S | [CH3] (methyl radical) + N#Cc1c[nH]c([S](=O)=O)n1 | 310 |
| C-S | C[S](=O)=O + N#Cc1c[nH][c]n1 | 347 |
| C-C | CS(=O)(=O)c1n[c]c[nH]1 + [C]#N | 566 |
| C-H | [CH2]S(=O)(=O)c1nc(C#N)c[nH]1 + [H] (hydrogen atom) | 433 |
| C-H | CS(=O)(=O)c1nc(C#N)[c][nH]1 + [H] (hydrogen atom) | 506 |
| N-H | CS(=O)(=O)C1=NC(C#N)=C[N]1 + [H] (hydrogen atom) | 426 |

**CC(C#N)CCC(=O)O**

| bond | radicals formed | bond dissociation enthalpy (kJ/mol) |
| --- | --- | --- |
| C-C | [CH3] (methyl radical) + N#C[CH]CCC(=O)O | 348 |
| C-C | C[CH]CCC(=O)O + [C]#N | 504 |
| C-C | C[CH]C#N + [CH2]CC(=O)O | 345 |
| C-C | [CH2]C(C)C#N + [CH2]C(=O)O | 371 |
| C-C | [CH2]CC(C)C#N + O=[C]O | 393 |
| C-O | CC(C#N)CC[C]=O + [OH] (hydroxyl radical) | 461 |
| C-H | [CH2]C(C#N)CCC(=O)O + [H] (hydrogen atom) | 432 |
| C-H | C[C](C#N)CCC(=O)O + [H] (hydrogen atom) | 378 |
| C-H | CC(C#N)[CH]CC(=O)O + [H] (hydrogen atom) | 424 |
| C-H | CC(C#N)C[CH]C(=O)O + [H] (hydrogen atom) | 399 |
| O-H | CC(C#N)CCC([O])=O + [H] (hydrogen atom) | 464 |

**C#CCNC(=O)c1cccc(CN)c1**

| bond | radicals formed | bond dissociation enthalpy (kJ/mol) |
| --- | --- | --- |
| C-C | [C]#C + [CH2]NC(=O)c1cccc(CN)c1 | 484 |
| C-N | C#C[CH2] + [NH]C(=O)c1cccc(CN)c1 | 340 |
| C-N | C#CC[NH] + NCc1cccc([C]=O)c1 | 403 |
| C-C | C#CCN[C]=O + NCc1c[c]ccc1 | 427 |
| C-C | C#CCNC(=O)c1c[c]ccc1 + [CH2]N | 401 |
| C-N | C#CCNC(=O)c1cccc([CH2])c1 + [NH2] (amino radical) | 311 |
| C-H | [C]#CCNC(=O)c1cccc(CN)c1 + [H] (hydrogen atom) | 559 |
| C-H | C#C[CH]NC(=O)c1cccc(CN)c1 + [H] (hydrogen atom) | 343 |
| N-H | C#CC[N]C(=O)c1cccc(CN)c1 + [H] (hydrogen atom) | 449 |
| C-H | C#CCNC(=O)c1[c]ccc(CN)c1 + [H] (hydrogen atom) | 466 |
| C-H | C#CCNC(=O)c1c[c]cc(CN)c1 + [H] (hydrogen atom) | 472 |
| C-H | C#CCNC(=O)c1cc[c]c(CN)c1 + [H] (hydrogen atom) | 472 |
| C-H | C#CCNC(=O)c1cccc([CH]N)c1 + [H] (hydrogen atom) | 337 |
| N-H | C#CCNC(=O)c1cccc(C[NH])c1 + [H] (hydrogen atom) | 418 |
| C-H | C#CCNC(=O)c1[c]c(CN)ccc1 + [H] (hydrogen atom) | 467 |

**NNc1ccc2c(C(O)C34CCCSC3CC4)cccc2c1**

| bond | radicals formed | bond dissociation enthalpy (kJ/mol) |
| --- | --- | --- |
| N-N | [NH2] (amino radical) + [NH]c1ccc2c(C(O)C34CCCSC3CC4)cccc2c1 | 224 |
| C-N | [NH]N + OC(c1cccc2c[c]ccc12)C12CCCSC1CC2 | 357 |
| C-C | NNc1ccc2[c]cccc2c1 + O[CH]C12CCCSC1CC2 | 408 |
| C-O | NNc1ccc2c([CH]C34CCCSC3CC4)cccc2c1 + [OH] (hydroxyl radical) | 344 |
| C-C | NNc1ccc2c([CH]O)cccc2c1 + C1CSC2CC[C]2C1 | 306 |
| N-H | [NH]Nc1ccc2c(C(O)C34CCCSC3CC4)cccc2c1 + [H] (hydrogen atom) | 340 |
| N-H | N[N]c1ccc2c(C(O)C34CCCSC3CC4)cccc2c1 + [H] (hydrogen atom) | 319 |
| C-H | NNc1[c]cc2c(C(O)C34CCCSC3CC4)cccc2c1 + [H] (hydrogen atom) | 473 |
| C-H | NNc1c[c]c2c(C(O)C34CCCSC3CC4)cccc2c1 + [H] (hydrogen atom) | 462 |
| C-H | NNc1ccc2c([C](O)C34CCCSC3CC4)cccc2c1 + [H] (hydrogen atom) | 356 |
| O-H | NNc1ccc2c(C([O])C34CCCSC3CC4)cccc2c1 + [H] (hydrogen atom) | 443 |
| C-H | NNc1ccc2c(C(O)C34[CH]CCSC3CC4)cccc2c1 + [H] (hydrogen atom) | 405 |
| C-H | NNc1ccc2c(C(O)C34C[CH]CSC3CC4)cccc2c1 + [H] (hydrogen atom) | 407 |
| C-H | NNc1ccc2c(C(O)C34CC[CH]SC3CC4)cccc2c1 + [H] (hydrogen atom) | 383 |
| C-H | NNc1ccc2c(C(O)C34CCCS[C]3CC4)cccc2c1 + [H] (hydrogen atom) | 400 |
| C-H | NNc1ccc2c(C(O)C34C[CH]C3SCCC4)cccc2c1 + [H] (hydrogen atom) | 423 |
| C-H | NNc1ccc2c(C(O)C34[CH]CC3SCCC4)cccc2c1 + [H] (hydrogen atom) | 429 |
| C-H | NNc1ccc2c(C(O)C34CCCSC3CC4)[c]ccc2c1 + [H] (hydrogen atom) | 472 |
| C-H | NNc1ccc2c(C(O)C34CCCSC3CC4)c[c]cc2c1 + [H] (hydrogen atom) | 470 |
| C-H | NNc1ccc2c(C(O)C34CCCSC3CC4)cc[c]c2c1 + [H] (hydrogen atom) | 473 |
| C-H | NNc1[c]c2cccc(C(O)C34CCCSC3CC4)c2cc1 + [H] (hydrogen atom) | 474 |